A relaxed molecule: computed positions (Å); atoms in the order of the SMILES, hydrogens last

**C=C[C@@H]1C(=O)N[C@H]1C(N)=O**

| atom | x (Å) | y (Å) | z (Å) |
| --- | --- | --- | --- |
| C1 | -1.667 | 1.032 | -2.197 |
| C2 | -1.503 | 0.903 | -0.881 |
| C3 | -0.194 | 0.645 | -0.214 |
| C4 | 0.989 | 0.227 | -1.105 |
| O5 | 1.538 | 0.667 | -2.075 |
| N6 | 1.195 | -0.926 | -0.368 |
| C7 | -0.012 | -0.761 | 0.448 |
| C8 | 0.167 | -0.728 | 1.950 |
| N9 | 1.443 | -0.609 | 2.380 |
| O10 | -0.801 | -0.764 | 2.684 |
| H11 | -0.831 | 0.976 | -2.878 |
| H12 | -2.648 | 1.214 | -2.611 |
| H13 | -2.354 | 0.984 | -0.215 |
| H14 | 0.069 | 1.450 | 0.475 |
| H15 | 1.619 | -1.781 | -0.689 |
| H16 | -0.825 | -1.443 | 0.205 |
| H17 | 1.614 | -0.519 | 3.364 |
| H18 | 2.200 | -0.566 | 1.724 |

Bonds of each atom but hydrogen, with their lengths:
C1: C2 1.332, H11 1.080, H12 1.080
C2: C1 1.332, C3 1.492, H13 1.084
C3: C2 1.492, C4 1.539, C7 1.565, H14 1.092
C4: C3 1.539, O5 1.198, N6 1.384
O5: C4 1.198
N6: C4 1.384, C7 1.466, H15 1.007
C7: C3 1.565, N6 1.466, C8 1.513, H16 1.089
C8: C7 1.513, N9 1.352, O10 1.215
N9: C8 1.352, H17 1.003, H18 1.003
O10: C8 1.215

Double bonds: C1=C2, C4=O5, C8=O10

Angles: C1–C2–C3 125°, C2–C3–C4 118°, C2–C3–C7 117°, C4–C3–C7 85°, C3–C4–O5 136°, C3–C4–N6 92°, O5–C4–N6 132°, C4–N6–C7 95°, C3–C7–N6 88°, C3–C7–C8 114°, N6–C7–C8 117°, C7–C8–N9 115°, C7–C8–O10 120°, N9–C8–O10 124°